## Computed geometry and vibrations (isolated molecules, Å, at the energy minimum)

### O=CCCc1nncc2ncncc12, C9H8N4O

22
O=CCCc1nncc2ncncc12 C9H8N4O
C 2.801 0.125 -0.541
C 2.485 0.765 0.778
O 2.174 -0.797 -1.008
C -2.192 1.594 -0.528
H 3.360 0.634 1.421
H -3.055 2.043 -1.001
C -1.998 0.191 -0.607
H -3.300 -2.511 -1.818
C 1.233 0.195 1.432
H 3.667 0.540 -1.084
N -0.267 1.886 0.712
C -0.863 -0.329 0.014
H 2.377 1.842 0.624
N -1.368 2.398 0.089
C -0.673 -1.727 -0.107
N -2.889 -0.584 -1.275
H 1.152 0.590 2.443
H 0.198 -2.212 0.309
C -2.607 -1.865 -1.297
H 1.313 -0.887 1.501
N -1.532 -2.488 -0.745
C -0.015 0.598 0.688

Frequencies (harmonic, cm-1): 38, 58, 106, 141, 169, 196, 216, 294, 324, 400, 436, 448, 502, 540, 573, 603, 666, 692, 716, 781, 825, 846, 876, 921, 931, 952, 957, 1000, 1012, 1013, 1080, 1087, 1145, 1198, 1228, 1255, 1289, 1341, 1347, 1356, 1384, 1398, 1417, 1420, 1451, 1454, 1471, 1497, 1589, 1616, 1645, 1774, 2950, 3037, 3077, 3084, 3134, 3196, 3197, 3202
Zero-point energy: 4.497 eV
Entropy at 298.15 K (vibrations below 60 cm^-1 counted as 60): 439.5 J/(mol K)
Rotational constants (GHz): 1.107, 0.633, 0.458

### O=CCN(C[N+](=O)[O-])[C@@H]1CC(Cl)(Cl)OCS1, C7H10Cl2N2O4S

26
O=CCN(C[N+](=O)[O-])[C@@H]1CC(Cl)(Cl)OCS1 C7H10Cl2N2O4S
N -0.030 -0.784 0.845
H 0.069 -4.051 -0.233
Cl 2.019 0.697 -2.814
H -0.789 -2.575 1.594
H 2.150 0.485 0.001
H -1.556 2.443 -2.550
H 1.035 1.762 0.547
C 1.451 1.821 -1.513
C 0.085 0.031 -0.338
O -1.878 0.965 3.330
H 0.280 0.757 2.204
C -0.802 1.750 -2.193
H -0.574 1.015 -2.963
C -0.248 -0.182 2.091
C -0.546 -2.115 0.633
H 0.292 -0.644 -1.166
H -1.484 -2.120 0.064
O 1.532 -2.686 -0.445
S -1.473 0.933 -0.733
C 1.233 1.025 -0.231
N -1.714 0.177 2.417
H 0.020 -0.849 2.908
C 0.438 -3.022 -0.070
O 0.354 2.536 -1.932
Cl 2.726 3.015 -1.239
O -2.592 -0.386 1.785

Frequencies (harmonic, cm-1): 9, 38, 56, 76, 94, 100, 116, 148, 178, 205, 230, 236, 264, 284, 296, 346, 376, 382, 441, 456, 493, 498, 537, 557, 638, 689, 694, 719, 740, 804, 838, 869, 874, 910, 949, 1006, 1015, 1041, 1049, 1075, 1108, 1169, 1208, 1224, 1236, 1280, 1290, 1304, 1341, 1352, 1362, 1374, 1400, 1405, 1413, 1454, 1461, 1466, 1482, 1488, 1621, 1791, 2934, 3004, 3065, 3071, 3079, 3094, 3105, 3131, 3162, 3182
Zero-point energy: 5.045 eV
Entropy at 298.15 K (vibrations below 60 cm^-1 counted as 60): 544.5 J/(mol K)
Rotational constants (GHz): 0.548, 0.275, 0.231

### O=CCN1CC[C@@H](NO)[C@H]1OC(F)(F)F, C7H11F3N2O3

26
O=CCN1CC[C@@H](NO)[C@H]1OC(F)(F)F C7H11F3N2O3
C 0.012 2.037 -0.031
C -1.527 -1.144 1.088
C 1.899 -1.722 0.326
H 2.355 1.117 -1.001
H -0.460 1.127 1.899
F 2.355 -2.047 -0.885
H 0.074 -1.142 -1.181
H 2.126 0.918 -3.500
H -1.458 -2.088 0.543
C 0.155 -0.298 -0.502
C -0.901 1.228 0.903
O 1.910 0.371 -2.742
H -1.890 1.671 1.016
H -3.564 -0.480 0.537
O 1.337 -0.512 0.362
N -1.018 -0.083 0.251
H -0.985 -1.256 2.033
C 0.361 1.065 -1.166
H -0.462 2.936 -0.414
O -3.518 -1.171 2.431
N 1.666 1.347 -1.712
H -0.362 1.139 -1.976
H 0.923 2.334 0.486
F 2.917 -1.740 1.172
F 1.048 -2.698 0.683
C -2.991 -0.908 1.380

Frequencies (harmonic, cm-1): 27, 49, 56, 67, 88, 104, 117, 147, 177, 208, 230, 261, 328, 330, 395, 432, 442, 463, 524, 574, 620, 639, 655, 669, 716, 787, 820, 875, 897, 934, 937, 979, 1012, 1026, 1060, 1077, 1094, 1123, 1182, 1187, 1204, 1225, 1239, 1261, 1274, 1285, 1302, 1312, 1324, 1335, 1352, 1375, 1397, 1406, 1411, 1423, 1472, 1502, 1506, 1536, 1790, 2930, 3011, 3016, 3078, 3080, 3083, 3103, 3137, 3141, 3471, 3836
Zero-point energy: 5.401 eV
Entropy at 298.15 K (vibrations below 60 cm^-1 counted as 60): 518.4 J/(mol K)
Rotational constants (GHz): 0.753, 0.456, 0.328

### O=CCN[C@@H]1CCCN[C@@]1(C(=O)Nc1cnnnc1)[N+](=O)[O-], C11H15N7O4

37
O=CCN[C@@H]1CCCN[C@@]1(C(=O)Nc1cnnnc1)[N+](=O)[O-] C11H15N7O4
O -1.422 -0.016 -1.853
H -3.324 -2.230 1.594
H 2.350 2.877 -1.249
C -0.245 -1.091 2.636
H 2.018 -2.399 -0.994
H -1.724 -2.356 3.566
C 0.112 1.769 -3.480
C -1.057 -0.047 0.520
H 0.621 -1.535 3.124
H 3.452 -1.312 0.739
N 0.758 -1.759 0.512
C 0.661 1.934 -2.217
H 0.613 1.705 -0.179
N -2.092 -0.981 0.506
H 1.265 -0.852 -1.397
C -2.563 -1.480 1.797
N -1.451 1.286 1.290
H -3.027 -0.684 2.387
O -0.536 2.004 1.679
C 0.184 -0.637 1.239
H 0.027 -2.382 0.195
H -0.544 -0.219 3.221
N 1.775 3.050 -4.446
O -2.633 1.513 1.435
C 2.866 -0.734 0.004
C -0.800 0.446 -0.922
N 2.351 3.242 -3.265
N 0.681 2.328 -4.555
H -2.816 -0.754 -0.158
N 0.159 1.406 -1.030
O 3.152 0.411 -0.258
C 1.820 2.700 -2.176
C -1.399 -2.085 2.563
H -1.068 -3.001 2.070
H 0.942 0.136 1.339
H -0.780 1.194 -3.657
C 1.674 -1.450 -0.580

Frequencies (harmonic, cm-1): 28, 34, 52, 61, 66, 74, 84, 98, 135, 154, 167, 184, 203, 219, 244, 274, 296, 340, 346, 352, 381, 387, 410, 412, 502, 506, 517, 527, 546, 588, 610, 623, 658, 665, 696, 720, 775, 777, 815, 835, 852, 869, 878, 894, 909, 928, 949, 959, 968, 980, 1002, 1050, 1071, 1087, 1093, 1104, 1117, 1130, 1142, 1178, 1204, 1208, 1222, 1245, 1265, 1301, 1310, 1325, 1338, 1347, 1364, 1376, 1383, 1394, 1396, 1406, 1410, 1414, 1491, 1498, 1503, 1511, 1522, 1528, 1542, 1601, 1609, 1625, 1767, 1776, 2962, 3016, 3041, 3046, 3054, 3089, 3103, 3108, 3110, 3112, 3186, 3255, 3548, 3569, 3588
Zero-point energy: 7.823 eV
Entropy at 298.15 K (vibrations below 60 cm^-1 counted as 60): 611.5 J/(mol K)
Rotational constants (GHz): 0.517, 0.205, 0.180